Conformers of O=C(/C=C(/O)c1ccc([N+](=O)[O-])cc1)C[SiH3], computed (gas phase, atoms numbered as in the SMILES, hydrogens last, from a machine-learned potential, ±0.1 kcal/mol):

conformer: shape | energy above the lowest (kcal/mol)
1: O1-C2-C3-C4 -1°; C3-C4-O5-H18 172°; C3-C4-C6-C7 -57°; C8-C9-N10-O11 179°; O1-C2-C15-Si16 96° | 0.00
2: O1-C2-C3-C4 -5°; C3-C4-O5-H18 -172°; C3-C4-C6-C7 57°; C8-C9-N10-O11 -179°; O1-C2-C15-Si16 94° | 0.01
3: O1-C2-C3-C4 166°; C3-C4-O5-H18 -5°; C3-C4-C6-C7 123°; C8-C9-N10-O11 -179°; O1-C2-C15-Si16 98° | 1.10